## Calculated reaction enthalpies from bond strengths (gas phase, 298.15 K, bond dissociation enthalpies in kJ/mol, ±2 kJ/mol)

CN(C)C=CCC=O + CCl -> C + CN(C=CCC=O)CCl: ΔH -37.3 kJ/mol
  broken: H-C in CN(C)C=CCC=O 383.7, C-Cl in CCl 349.7
  formed: H-C in C 438.0, C-Cl in CN(C=CCC=O)CCl 332.7

COC(=O)C=CC(C=O)CN + S -> NCS + COC(=O)C=CCC=O: ΔH 18.5 kJ/mol
  broken: C-C in COC(=O)C=CC(C=O)CN 261.9, S-H in S 380.5
  formed: C-S in NCS 288.9, C-H in COC(=O)C=CCC=O 335.0

COC(C=O)C=CB(O)O + OO -> O=CO + COC(O)C=CB(O)O: ΔH -327.0 kJ/mol
  broken: C-C in COC(C=O)C=CB(O)O 263.4, O-O in OO 209.5
  formed: C-O in O=CO 456.8, C-O in COC(O)C=CB(O)O 343.1